**Conformers of C#CC(=C)N1C[C@H](CC)[C@@]2(/C=N/OCN)COCN[C@H]2[C@@H]1Br, calculated (gas phase, atoms numbered as in the SMILES, hydrogens last, machine-learned potential, ±0.4 kJ/mol)**

| conformer | shape | energy above the lowest (kJ/mol) |
| --- | --- | --- |
| 1 | C2-C3-N5-C6 -29°; C6-C7-C8-C9 154°; C7-C10-C11-N12 106°; C11-N12-O13-C14 176°; N12-O13-C14-N15 -70° | 0.0 |
| 2 | C2-C3-N5-C6 -30°; C6-C7-C8-C9 58°; C7-C10-C11-N12 101°; C11-N12-O13-C14 -180°; N12-O13-C14-N15 178° | 1.2 |
| 3 | C2-C3-N5-C6 -173°; C6-C7-C8-C9 -45°; C7-C10-C11-N12 117°; C11-N12-O13-C14 -175°; N12-O13-C14-N15 -177° | 6.5 |
| 4 | C2-C3-N5-C6 -69°; C6-C7-C8-C9 52°; C7-C10-C11-N12 -97°; C11-N12-O13-C14 -178°; N12-O13-C14-N15 70°; C7 on C10 equatorial; C11 on C10 axial; C21 on C20 axial | 13.0 |
| 5 | C2-C3-N5-C6 -179°; C6-C7-C8-C9 134°; C7-C10-C11-N12 -106°; C11-N12-O13-C14 177°; N12-O13-C14-N15 -70° | 15.5 |